## Geometry, computed (isolated molecules, Å, at the energy minimum)

35
C16H12N4O2S
H 1.96 -1.44 2.51
C 0.22 0.32 3.57
H -0.02 1.22 -4.14
C -2.58 -2.94 -0.54
N -1.09 -1.01 -1.87
H -3.31 -3.65 -0.16
H -0.49 3.57 4.21
C -1.96 0.23 -4.13
H 0.04 -0.67 3.95
C -0.31 -0.12 -2.49
N 0.99 0.16 -1.97
H 0.71 -1.30 1.27
C -0.32 1.42 4.21
H -0.93 1.29 5.10
C 4.39 0.37 -1.86
H 0.88 3.85 2.18
C 1.53 -0.78 1.76
C 3.47 0.36 -1.09
C -0.08 2.70 3.72
N 1.03 0.10 -0.73
N -2.76 -0.65 -3.53
S 2.25 2.08 0.52
C 1.01 0.47 2.42
C 1.24 1.75 1.93
O 2.60 -0.57 0.84
C 0.70 2.86 2.58
C -0.69 0.52 -3.65
C -2.28 -1.23 -2.43
H 5.21 0.37 -2.54
H -1.66 -3.46 -0.82
C -3.17 -2.24 -1.73
C 2.36 0.38 -0.15
H -2.31 -2.22 0.23
H -2.34 0.70 -5.03
O -4.29 -2.44 -2.13

Structure: C#C[C@@]1(/N=N/c2ccnc(C(C)=O)n2)OCc2ccccc2S1

48
C17H26N2O3
H 1.54 -2.45 -1.94
C 1.29 3.18 3.52
H 3.25 2.24 3.67
H 1.63 3.82 2.70
H -1.82 0.59 -1.26
H 0.99 1.38 -1.38
H -3.57 -2.15 -3.20
H -2.32 -0.12 -4.16
H 1.65 -2.49 -0.17
O 2.08 1.15 2.46
C -1.44 0.43 -2.27
C 0.77 0.72 2.22
H 1.02 1.28 -3.13
C -0.06 -0.87 4.23
H -2.83 -1.52 -0.71
C -0.91 -2.46 -1.04
C -0.10 -0.30 -2.19
H -0.87 -2.97 -0.07
H -0.79 3.56 3.04
C -0.21 -0.51 0.34
C 0.05 -1.26 -0.98
C -0.13 2.71 3.24
C -2.59 -1.81 -2.85
H 3.24 0.66 -2.10
H -1.28 1.41 -2.70
H 0.01 -0.94 -3.08
C 2.40 -0.03 -2.17
N 0.87 -0.01 0.98
H 1.95 1.37 4.50
O 2.50 -0.88 -1.03
H -2.89 -3.19 -1.24
C 2.20 1.97 3.62
H -0.50 -3.16 -1.78
H 1.79 -0.08 0.56
H -0.52 2.18 4.12
H -1.86 -2.33 -3.48
C -2.38 -2.23 -1.40
O -1.34 -0.38 0.80
H -1.02 1.51 1.82
H -0.39 -1.50 5.01
C 1.07 0.69 -2.22
C 1.47 -1.85 -1.03
H 2.53 -0.64 -3.08
N -0.10 1.87 2.05
C 0.32 -0.18 3.31
H -3.47 0.16 -2.88
C -2.51 -0.30 -3.09
H 1.33 3.74 4.45

Structure: C#C[C@@]1(NC(=O)[C@@]23CCCCC[C@H]2CCOC3)NCCCO1

43
C14H20F3N3OS2
F -0.91 4.00 0.95
C -1.73 2.06 2.03
C 1.67 -1.95 -0.75
H -1.24 2.81 4.00
N 0.78 -1.28 -3.57
O 1.75 0.09 0.50
S -1.43 -2.83 -3.72
C -2.02 3.41 1.42
H 3.12 -2.07 -2.33
H -1.84 0.97 0.16
H -0.61 -1.97 0.38
H -0.21 1.52 0.60
H -2.70 1.68 2.36
H -0.77 -1.14 -2.23
H 2.11 0.79 -4.53
C 1.76 -0.48 -2.83
C 1.08 -0.88 0.18
H 0.92 0.20 2.47
H 1.19 0.29 -2.29
H -4.03 -1.96 2.50
C -0.21 -1.91 -2.76
C -0.80 2.18 3.23
F -2.87 3.32 0.39
N -0.17 -1.11 0.64
H 3.26 -0.63 -1.30
F -2.56 4.25 2.31
C 2.55 -1.29 -1.81
C -3.12 -1.47 2.26
C -0.83 -0.25 1.62
C -2.08 -0.93 1.99
H 0.20 0.85 4.61
H -1.43 0.36 4.20
S 0.46 -3.08 -1.50
N 0.03 -0.14 2.81
C -1.15 1.11 0.99
H 0.14 2.64 2.92
H -0.64 -3.89 -3.94
H 1.25 -1.96 -4.15
C -0.51 0.79 3.79
H 3.39 0.85 -3.31
H 3.25 -0.55 -4.38
C 2.68 0.20 -3.82
H 2.28 -2.59 -0.12

Structure: C#C[C@@]1(NC(=O)[C@@H]2C[C@@H](C)N[C@@H](S)S2)C[C@H](C(F)(F)F)CCN1

43
C14H20F3N3OS2
H -0.52 -5.27 1.86
C -0.17 3.74 -1.88
S 1.88 -1.08 2.66
C 1.80 -1.87 1.03
C 0.10 -1.39 3.15
H 0.83 4.15 -1.74
O 0.69 -1.61 -1.07
C -0.78 3.41 -0.53
H -0.94 -1.17 1.43
H 1.28 -3.79 0.22
F -0.18 3.67 -4.75
N 0.01 2.38 0.14
H -1.82 3.10 -0.66
C -0.35 -3.16 1.49
H -0.78 4.50 -2.38
H 2.84 -1.97 0.73
H -1.87 -4.32 2.49
C -1.26 0.51 -0.73
H -0.31 -4.31 3.32
H -0.78 4.29 0.11
C 0.52 2.75 -4.07
F 0.57 1.65 -4.83
C 1.15 -3.25 1.16
F 1.77 3.22 -3.97
H -0.90 -3.18 0.54
C 0.08 1.13 -0.61
H 0.13 -2.10 3.97
S -0.48 0.21 3.74
N 0.94 0.27 0.18
H -3.37 -0.33 -0.83
C 1.09 -1.06 -0.06
C 0.69 1.40 -1.98
C -2.39 0.08 -0.78
H -1.68 -0.22 4.17
H 1.68 -3.79 1.94
H 1.26 0.63 1.06
H -1.10 2.11 -2.93
C -0.79 -4.33 2.34
H 0.72 0.47 -2.54
N -0.75 -1.89 2.11
C -0.09 2.48 -2.72
H 1.71 1.74 -1.81
H -0.40 2.18 1.05

Structure: C#C[C@@]1(NC(=O)[C@@H]2C[C@@H](C)N[C@H](S)S2)C[C@H](C(F)(F)F)CCN1